Bonds broken and formed (calculated, gas phase, 298.15 K, bond dissociation enthalpies in kJ/mol, machine-learned potential, ±2 kJ/mol)

CC(=O)C=CCNC(C)=O + O (water) -> CC(=O)C=CO + CNC(C)=O (N-methylacetamide)
Broken: C-C in CC(=O)C=CCNC(C)=O 394.8, O-H in O (water) 496.4
Formed: C-O in CC(=O)C=CO 499.0, C-H in CNC(C)=O (N-methylacetamide) 391.9
ΔH = 891.2 - 890.9 = 0.3 kJ/mol